Proton affinities, calculated (isolated molecules, 298.15 K, ±2 kJ/mol):

CP(C)c1cccc(C=O)c1

| ion formed | atom | proton affinity (kJ/mol) |
| --- | --- | --- |
| C[PH+](C)c1cccc(C=O)c1 | P | 950 |
| CP(C)c1cccc(C=[OH+])c1 | O | 843 |

CS(=O)(=O)c1cccc(Br)c1

| ion formed | atom | proton affinity (kJ/mol) |
| --- | --- | --- |
| CS(=O)(=[OH+])c1cccc(Br)c1 | O | 815 |